# Computed bond dissociation enthalpy by substituent (gas phase, 298.15 K, ±0.5 kcal/mol)

{"substituent": "ethyl", "molecule": "C=CN1CCC(CC)CC1", "product": "C=CN1C[CH]C(CC)CC1 + [H]", "bond_dissociation_enthalpy_kcal_per_mol": 95.4}
{"substituent": "chloro", "molecule": "C=CN1CCC(Cl)CC1", "product": "C=CN1C[CH]C(Cl)CC1 + [H]", "bond_dissociation_enthalpy_kcal_per_mol": 99.2}
{"substituent": "phenyl", "molecule": "C=CN1CCC(c2ccccc2)CC1", "product": "C=CN1C[CH]C(c2ccccc2)CC1 + [H]", "bond_dissociation_enthalpy_kcal_per_mol": 99.9}
{"substituent": "aminomethyl", "molecule": "C=CN1CCC(CN)CC1", "product": "C=CN1C[CH]C(CN)CC1 + [H]", "bond_dissociation_enthalpy_kcal_per_mol": 100.1}
{"substituent": "hydroxymethyl", "molecule": "C=CN1CCC(CO)CC1", "product": "C=CN1C[CH]C(CO)CC1 + [H]", "bond_dissociation_enthalpy_kcal_per_mol": 100.4}
{"substituent": "trifluoromethyl", "molecule": "C=CN1CCC(C(F)(F)F)CC1", "product": "C=CN1C[CH]C(C(F)(F)F)CC1 + [H]", "bond_dissociation_enthalpy_kcal_per_mol": 101.1}
{"substituent": "methoxy", "molecule": "C=CN1CCC(OC)CC1", "product": "C=CN1C[CH]C(OC)CC1 + [H]", "bond_dissociation_enthalpy_kcal_per_mol": 101.2}
{"substituent": "ethynyl", "molecule": "C#CC1CCN(C=C)CC1", "product": "C#CC1[CH]CN(C=C)CC1 + [H]", "bond_dissociation_enthalpy_kcal_per_mol": 101.2}
{"substituent": "carbamoyl", "molecule": "C=CN1CCC(C(N)=O)CC1", "product": "C=CN1C[CH]C(C(N)=O)CC1 + [H]", "bond_dissociation_enthalpy_kcal_per_mol": 101.3}
{"substituent": "fluoro", "molecule": "C=CN1CCC(F)CC1", "product": "C=CN1C[CH]C(F)CC1 + [H]", "bond_dissociation_enthalpy_kcal_per_mol": 101.5}
{"substituent": "hydroxy", "molecule": "C=CN1CCC(O)CC1", "product": "C=CN1C[CH]C(O)CC1 + [H]", "bond_dissociation_enthalpy_kcal_per_mol": 101.7}
{"substituent": "nitro", "molecule": "C=CN1CCC([N+](=O)[O-])CC1", "product": "C=CN1C[CH]C([N+](=O)[O-])CC1 + [H]", "bond_dissociation_enthalpy_kcal_per_mol": 102.1}